## Conformers, computed (isolated molecules, atoms numbered as in the SMILES, hydrogens last, ±0.4 kJ/mol)

### O/C=C(/O)CF

conformer,shape,relative energy (kJ/mol)
1,H7-O1-C2-C3 -158°; C2-C3-O4-H9 -146°; C2-C3-C5-F6 134°,0.00
2,H7-O1-C2-C3 1°; C2-C3-O4-H9 -1°; C2-C3-C5-F6 -1°,3.57
3,H7-O1-C2-C3 -2°; C2-C3-O4-H9 -106°; C2-C3-C5-F6 7°,6.46
4,H7-O1-C2-C3 -142°; C2-C3-O4-H9 -8°; C2-C3-C5-F6 112°,9.54
5,H7-O1-C2-C3 3°; C2-C3-O4-H9 179°; C2-C3-C5-F6 -179°,19.46

### O/C=C(\O)CF

conformer,shape,relative energy (kJ/mol)
1,H7-O1-C2-C3 -2°; C2-C3-O4-H9 143°; C2-C3-C5-F6 -124°,0.00
2,H7-O1-C2-C3 -177°; C2-C3-O4-H9 4°; C2-C3-C5-F6 -109°,8.52
3,H7-O1-C2-C3 -178°; C2-C3-O4-H9 153°; C2-C3-C5-F6 -126°,20.18
4,H7-O1-C2-C3 -36°; C2-C3-O4-H9 -34°; C2-C3-C5-F6 -107°,20.77
5,H7-O1-C2-C3 37°; C2-C3-O4-H9 38°; C2-C3-C5-F6 3°,24.36

### O/C=C(/O)CO

conformer,shape,relative energy (kJ/mol)
1,H7-O1-C2-C3 10°; C2-C3-O4-H9 -12°; C2-C3-C5-O6 -29°; C3-C5-O6-H12 -69°; hydrogen bond O1-H···O6 1.94 Å,0.00
2,H7-O1-C2-C3 157°; C2-C3-O4-H9 156°; C2-C3-C5-O6 -136°; C3-C5-O6-H12 72°; hydrogen bond O4-H···O6 2.20 Å,0.67
3,H7-O1-C2-C3 0°; C2-C3-O4-H9 0°; C2-C3-C5-O6 -1°; C3-C5-O6-H12 177°; hydrogen bond O1-H···O6 1.86 Å,2.59
4,H7-O1-C2-C3 -5°; C2-C3-O4-H9 150°; C2-C3-C5-O6 -129°; C3-C5-O6-H12 67°; hydrogen bond O4-H···O6 2.26 Å,6.54
5,H7-O1-C2-C3 178°; C2-C3-O4-H9 180°; C2-C3-C5-O6 -180°; C3-C5-O6-H12 -179°; hydrogen bond O4-H···O6 1.93 Å,10.23

### O/C=C(\O)CO

conformer,shape,relative energy (kJ/mol)
1,H7-O1-C2-C3 2°; C2-C3-O4-H9 -154°; C2-C3-C5-O6 128°; C3-C5-O6-H12 -66°,0.00
2,H7-O1-C2-C3 2°; C2-C3-O4-H9 -148°; C2-C3-C5-O6 130°; C3-C5-O6-H12 163°; hydrogen bond O4-H···O6 2.25 Å,3.97
3,H7-O1-C2-C3 177°; C2-C3-O4-H9 2°; C2-C3-C5-O6 -117°; C3-C5-O6-H12 -53°,8.67
4,H7-O1-C2-C3 -169°; C2-C3-O4-H9 3°; C2-C3-C5-O6 9°; C3-C5-O6-H12 67°,13.95
5,H7-O1-C2-C3 -178°; C2-C3-O4-H9 0°; C2-C3-C5-O6 -1°; C3-C5-O6-H12 179°,16.31

### O/C=C(\O)COC(F)(F)F

conformer,shape,relative energy (kJ/mol)
1,H11-O1-C2-C3 2°; C2-C3-O4-H13 -153°; C2-C3-C5-O6 114°; C3-C5-O6-C7 113°; C5-O6-C7-F8 60°,0.00
2,H11-O1-C2-C3 2°; C2-C3-O4-H13 -138°; C2-C3-C5-O6 127°; C3-C5-O6-C7 -67°; C5-O6-C7-F8 -44°,0.47
3,H11-O1-C2-C3 -2°; C2-C3-O4-H13 144°; C2-C3-C5-O6 -129°; C3-C5-O6-C7 89°; C5-O6-C7-F8 -63°,1.23
4,H11-O1-C2-C3 -2°; C2-C3-O4-H13 141°; C2-C3-C5-O6 -127°; C3-C5-O6-C7 99°; C5-O6-C7-F8 63°,1.28
5,H11-O1-C2-C3 -178°; C2-C3-O4-H13 3°; C2-C3-C5-O6 -110°; C3-C5-O6-C7 -172°; C5-O6-C7-F8 -178°,5.41

### O/C=C(/O)Cc1ccc(C(F)(F)F)cc1

conformer,shape,relative energy (kJ/mol)
1,H16-O1-C2-C3 166°; C2-C3-O4-H18 -140°; C2-C3-C5-C6 121°; C3-C5-C6-C7 -73°; C8-C9-C10-F11 -64°,0.00
2,H16-O1-C2-C3 -173°; C2-C3-O4-H18 140°; C2-C3-C5-C6 -121°; C3-C5-C6-C7 -113°; C8-C9-C10-F11 31°,0.22
3,H16-O1-C2-C3 142°; C2-C3-O4-H18 -6°; C2-C3-C5-C6 101°; C3-C5-C6-C7 100°; C8-C9-C10-F11 -121°,0.90
4,H16-O1-C2-C3 -142°; C2-C3-O4-H18 6°; C2-C3-C5-C6 -101°; C3-C5-C6-C7 -91°; C8-C9-C10-F11 31°,1.05
5,H16-O1-C2-C3 -20°; C2-C3-O4-H18 6°; C2-C3-C5-C6 50°; C3-C5-C6-C7 -132°; C8-C9-C10-F11 -137°,4.99